## Enthalpies of isomers, calculated (isolated molecules, 298.15 K)

### C11H14N2O (±1 kJ/mol)

isomer: enthalpy above the lowest of these (kJ/mol)
CN(/C=C/c1ccc(N)cc1)CC=O: 0
CN(/C=C\c1ccc(N)cc1)CC=O: 12

### C14H27BN4O2 (±1.3 kJ/mol)

CCOB(O)[C@@]1(C(C)C)CCCC[C@@H]1CNc1cn[nH]n1: 13
CCOB(O)[C@@]1(C(C)C)CCCC[C@H]1CNc1cn[nH]n1: 0

### C13H23N3O3S2 (±1.3 kJ/mol)

C#CN1C[C@@]2(S(N)(=O)=O)[C@@](C)(CCO)C[C@@]2(C)[C@H](N)CS1: 0
C#CN1C[C@@]2(S(N)(=O)=O)[C@@](C)(CCO)C[C@]2(C)[C@H](N)CS1: 44
C#CN1C[C@@]2(S(N)(=O)=O)[C@](C)(CCO)C[C@@]2(C)[C@@H](N)CS1: 11
C#CN1C[C@@]2(S(N)(=O)=O)[C@@](C)(CCO)C[C@]2(C)[C@@H](N)CS1: 49

### C16H22N2Si (±3 kJ/mol)

CNC[Si](C)(C)[C@@H](c1ccccc1)c1cccnc1: 53
CC(C)(c1ccncc1)c1cncc([Si](C)(C)C)c1: 0

### C11H12N2 (±1 kJ/mol)

C#C/C(Cc1ccc(N)cc1)=N\C: 0
C#C/C(Cc1ccc(N)cc1)=N/C: 17

### C9H15FN4OS2 (±1.1 kJ/mol)

CN[C@@H]1CS[C@@](CN)(OCc2cnsn2)[C@@H]1F: 0
CN[C@@H]1CS[C@@](CN)(OCc2cnsn2)[C@H]1F: 11
CN[C@@H]1CS[C@](CN)(OCc2cnsn2)[C@H]1F: 8
CN[C@@H]1CS[C@](CN)(OCc2cnsn2)[C@@H]1F: 8